Calculated positions (Å), a relaxed molecule. Atoms in no particular order

H1: at (0.641, -0.789, -1.303)
C2: at (-0.946, 2.416, -0.806)
H3: at (0.431, 0.586, 1.451)
C4: at (-0.347, -1.740, 0.373)
H5: at (-0.930, -1.593, 1.274)
O6: at (1.030, -1.821, 0.518)
C7: at (-0.214, 1.634, -0.255)
F8: at (-0.898, -2.693, -0.409)
C9: at (0.474, -0.712, -0.236)
H10: at (1.695, 0.950, 0.289)
C11: at (0.652, 0.647, 0.386)
H12: at (-1.589, 3.114, -1.282)

SMILES: C#CC[C@H]1O[C@@H]1F